Conformers (calculated, isolated molecules, atoms numbered as in the SMILES, hydrogens last, machine-learned potential, ±0.4 kJ/mol)

CC(C)c1nc(S)cs1:

| conformer | shape | relative energy (kJ/mol) |
| --- | --- | --- |
| 1 | C1-C2-C4-N5 62°; N5-C6-S7-H17 -1° | 0.0 |
| 2 | C1-C2-C4-N5 -117°; N5-C6-S7-H17 -3° | 1.5 |
| 3 | C1-C2-C4-N5 61°; N5-C6-S7-H17 180° | 1.9 |
| 4 | C1-C2-C4-N5 -118°; N5-C6-S7-H17 -179° | 3.5 |

18
CC(C)c1nc(S)cs1 conformer 1, 0.0 kJ/mol
C 0.197 -1.450 -1.568
C 0.095 0.052 -1.310
C 1.468 0.718 -1.389
C -0.521 0.303 0.036
N 0.010 -0.098 1.159
C -0.772 0.274 2.224
S -0.278 -0.145 3.856
C -1.909 0.963 1.915
S -2.006 1.155 0.217
H 0.629 -1.634 -2.551
H -0.782 -1.925 -1.526
H 0.833 -1.911 -0.815
H -0.560 0.499 -2.061
H 1.396 1.790 -1.214
H 1.910 0.555 -2.371
H 2.128 0.292 -0.634
H 0.822 -0.787 3.452
H -2.660 1.351 2.581

18
CC(C)c1nc(S)cs1 conformer 2, 1.5 kJ/mol
C -1.078 -0.778 -1.794
C 0.160 -0.763 -0.899
C 0.451 -2.155 -0.343
C 0.025 0.246 0.201
N 0.816 1.274 0.334
C 0.462 2.025 1.429
S 1.374 3.473 1.821
C -0.607 1.568 2.140
S -1.207 0.137 1.411
H -0.928 -1.458 -2.632
H -1.291 0.215 -2.188
H -1.952 -1.117 -1.237
H 1.018 -0.424 -1.481
H 1.329 -2.147 0.300
H -0.395 -2.521 0.241
H 0.624 -2.856 -1.158
H 2.251 3.295 0.829
H -1.053 1.987 3.025

18
CC(C)c1nc(S)cs1 conformer 3, 1.9 kJ/mol
C -1.036 0.955 1.737
C 0.347 0.666 1.158
C 0.972 1.929 0.571
C 0.250 -0.397 0.102
N -0.450 -0.268 -0.990
C -0.350 -1.394 -1.766
S -1.245 -1.364 -3.275
C 0.432 -2.395 -1.268
S 1.073 -1.905 0.244
H -0.967 1.718 2.511
H -1.477 0.059 2.173
H -1.697 1.313 0.951
H 0.993 0.284 1.952
H 1.963 1.728 0.166
H 1.060 2.697 1.339
H 0.345 2.310 -0.234
H -0.869 -2.583 -3.673
H 0.654 -3.355 -1.699

18
CC(C)c1nc(S)cs1 conformer 4, 3.5 kJ/mol
C 0.517 1.408 1.731
C 0.007 1.268 0.298
C -1.422 1.790 0.171
C 0.115 -0.149 -0.180
N 0.855 -0.517 -1.187
C 0.759 -1.871 -1.396
S 1.710 -2.505 -2.728
C -0.059 -2.547 -0.541
S -0.747 -1.445 0.578
H 0.498 2.454 2.035
H 1.537 1.039 1.824
H -0.113 0.845 2.421
H 0.656 1.836 -0.369
H -1.787 1.692 -0.850
H -2.095 1.236 0.827
H -1.464 2.840 0.455
H 1.316 -3.774 -2.577
H -0.283 -3.599 -0.512

C[Si](C)(C)COCc1ccc(N)cc1:

| conformer | shape | relative energy (kJ/mol) |
| --- | --- | --- |
| 1 | C1-Si2-C5-O6 -179°; Si2-C5-O6-C7 180°; C5-O6-C7-C8 -66°; O6-C7-C8-C9 -56°; C10-C11-N12-H30 -27° | 0.0 |
| 2 | C1-Si2-C5-O6 -179°; Si2-C5-O6-C7 -171°; C5-O6-C7-C8 68°; O6-C7-C8-C9 -133°; C10-C11-N12-H30 -27° | 0.0 |
| 3 | C1-Si2-C5-O6 -60°; Si2-C5-O6-C7 178°; C5-O6-C7-C8 -66°; O6-C7-C8-C9 117°; C10-C11-N12-H30 -27° | 0.2 |
| 4 | C1-Si2-C5-O6 -179°; Si2-C5-O6-C7 178°; C5-O6-C7-C8 -176°; O6-C7-C8-C9 -119°; C10-C11-N12-H30 26° | 3.2 |
| 5 | C1-Si2-C5-O6 -60°; Si2-C5-O6-C7 -178°; C5-O6-C7-C8 177°; O6-C7-C8-C9 137°; C10-C11-N12-H30 28° | 3.9 |